**Geometry of CC(C)[C@]12C[C@@H](COc3ncn[nH]3)C[C@H]1C2, C12H19N3O, computed (gas phase, Å, at the energy minimum)**

Rotational constants (GHz): 1.161, 0.246, 0.233

35
C12H19N3O
C 1.29 0.13 -3.33
C 1.88 0.83 -2.11
C 1.55 2.32 -2.13
C 1.43 0.16 -0.83
C -0.05 0.10 -0.49
C -0.16 0.01 1.04
C -0.57 -1.36 1.55
O -1.88 -1.73 1.06
C -2.90 -1.18 1.72
N -2.87 -0.40 2.78
C -4.20 -0.19 3.01
N -5.02 -0.78 2.17
N -4.16 -1.42 1.34
C 1.22 0.43 1.60
C 2.20 0.33 0.45
C 2.27 -0.98 -0.30
H 1.54 -0.93 -3.34
H 0.20 0.22 -3.34
H 1.66 0.57 -4.26
H 2.97 0.73 -2.16
H 1.97 2.79 -3.02
H 1.96 2.82 -1.25
H 0.47 2.48 -2.14
H -0.53 1.01 -0.85
H -0.56 -0.74 -0.98
H -0.92 0.71 1.41
H 0.07 -2.15 1.18
H -0.59 -1.38 2.64
H -4.56 0.42 3.81
H -4.49 -1.99 0.58
H 1.52 -0.19 2.45
H 1.19 1.46 1.96
H 3.09 0.94 0.47
H 3.19 -1.19 -0.82
H 1.79 -1.85 0.12